# Conformers, computed (gas phase, atoms numbered as in the SMILES, hydrogens last, machine-learned potential, ±0.1 kcal/mol)

## CNCCN[C@H]1[N@](CN)[C@@]1(OCC#N)O[C@H]1CC[C@H](NN)C1

conformer: shape | relative energy (kcal/mol)
- 1: C1-N2-C3-C4 -177°; N2-C3-C4-N5 62°; C3-C4-N5-C6 -169°; C4-N5-C6-N7 70°; C6-N7-C8-N9 -158° | 0.00
- 2: C1-N2-C3-C4 -55°; N2-C3-C4-N5 -60°; C3-C4-N5-C6 175°; C4-N5-C6-N7 -153°; C6-N7-C8-N9 -153° | 1.75
- 3: C1-N2-C3-C4 -65°; N2-C3-C4-N5 -179°; C3-C4-N5-C6 74°; C4-N5-C6-N7 62°; C6-N7-C8-N9 92° | 2.96
- 4: C1-N2-C3-C4 -63°; N2-C3-C4-N5 -176°; C3-C4-N5-C6 179°; C4-N5-C6-N7 -152°; C6-N7-C8-N9 -20° | 4.58
- 5: C1-N2-C3-C4 174°; N2-C3-C4-N5 -62°; C3-C4-N5-C6 172°; C4-N5-C6-N7 91°; C6-N7-C8-N9 91° | 4.84

## CNCCN[C@H]1[N@](CN)[C@@]1(OCC#N)O[C@H]1CC[C@@H](NN)C1

- 1: C1-N2-C3-C4 -180°; N2-C3-C4-N5 67°; C3-C4-N5-C6 -89°; C4-N5-C6-N7 83°; C6-N7-C8-N9 -159°; hydrogen bond N2-H···N7 2.08 Å; hydrogen bond N21-H···N5 2.18 Å | 0.00
- 2: C1-N2-C3-C4 -80°; N2-C3-C4-N5 179°; C3-C4-N5-C6 179°; C4-N5-C6-N7 -154°; C6-N7-C8-N9 87° | 5.18
- 3: C1-N2-C3-C4 74°; N2-C3-C4-N5 173°; C3-C4-N5-C6 -79°; C4-N5-C6-N7 -147°; C6-N7-C8-N9 88° | 6.71
- 4: C1-N2-C3-C4 164°; N2-C3-C4-N5 41°; C3-C4-N5-C6 55°; C4-N5-C6-N7 72°; C6-N7-C8-N9 99° | 7.32
- 5: C1-N2-C3-C4 177°; N2-C3-C4-N5 -57°; C3-C4-N5-C6 -70°; C4-N5-C6-N7 108°; C6-N7-C8-N9 118° | 7.49